Bonds broken and formed (calculated, gas phase, 298.15 K, bond dissociation enthalpies in kJ/mol, ±2 kJ/mol)

NC(CCl)C(=O)O + Br -> NBr + O=C(O)CCCl: ΔH 90.8 kJ/mol
  broken: N-C in NC(CCl)C(=O)O 342.5, Br-H in Br 364.7
  formed: N-Br in NBr 217.8, C-H in O=C(O)CCCl 398.6

NC(CF)C(=O)O + C -> CF + CC(N)C(=O)O: ΔH 20.5 kJ/mol
  broken: F-C in NC(CF)C(=O)O 472.6, C-H in C 438.0
  formed: F-C in CF 461.5, C-H in CC(N)C(=O)O 428.6

O=C(O)C(CO)C(=O)O + Br -> O=C(O)C(Br)C(=O)O + CO: ΔH 68.4 kJ/mol
  broken: C-C in O=C(O)C(CO)C(=O)O 337.9, Br-H in Br 364.7
  formed: C-Br in O=C(O)C(Br)C(=O)O 232.6, C-H in CO 401.6

O=C(O)CCC(F)(F)F + N -> NCCC(=O)O + FC(F)F: ΔH 61.9 kJ/mol
  broken: C-C in O=C(O)CCC(F)(F)F 423.4, N-H in N 448.6
  formed: C-N in NCCC(=O)O 364.0, C-H in FC(F)F 446.1

O=C(O)CCCC(=O)O + CCl -> CC(CCC(=O)O)C(=O)O + Cl: ΔH -34.8 kJ/mol
  broken: C-H in O=C(O)CCCC(=O)O 395.9, C-Cl in CCl 349.7
  formed: C-C in CC(CCC(=O)O)C(=O)O 349.3, H-Cl in Cl 431.1

C#CC(C=O)CC(=O)O + OO -> O=CO + C#CC(O)CC(=O)O: ΔH -298.8 kJ/mol
  broken: C-C in C#CC(C=O)CC(=O)O 299.2, O-O in OO 209.5
  formed: C-O in O=CO 456.8, C-O in C#CC(O)CC(=O)O 350.7